Tautomeric equilibria (computed, isolated molecules, 298.15 K, ±0.4 kcal/mol)

| tautomer A | tautomer B | ΔH (A to B) (kcal/mol) | ΔG (A to B) (kcal/mol) |
| --- | --- | --- | --- |
| CCC1=CCC(=N)O1 | CCc1ccc(N)o1 | -1.6 | -2.0 |